# Bond lengths and angles of O=C(Br)CO (calculated, isolated molecules, atoms numbered as in the SMILES, hydrogens last)

{"bond": "O1=C2", "length_angstrom": 1.185}
{"bond": "C2-Br3", "length_angstrom": 1.939}
{"bond": "C2-C4", "length_angstrom": 1.505}
{"bond": "C4-O5", "length_angstrom": 1.397}
{"bond": "C4-H6", "length_angstrom": 1.092}
{"bond": "C4-H7", "length_angstrom": 1.093}
{"bond": "O5-H8", "length_angstrom": 0.962}

{"angle": "O1-C2-Br3", "value_degrees": 122.1}
{"angle": "O1-C2-C4", "value_degrees": 125.4}
{"angle": "Br3-C2-C4", "value_degrees": 112.5}
{"angle": "C2-C4-O5", "value_degrees": 111.7}